# Calculated proton affinities (isolated molecules, 298.15 K, ±0.6 kcal/mol)

## O=C(O)CC(=O)Nc1cccc(Br)c1

| ion formed | atom | proton affinity (kcal/mol) |
| --- | --- | --- |
| O=C(O)CC(=[OH+])Nc1cccc(Br)c1 | O | 211.1 |

## O=C(O)CC(=O)Nc1cccc(C2CC2)c1

| ion formed | atom | proton affinity (kcal/mol) |
| --- | --- | --- |
| O=C(O)CC(=[OH+])Nc1cccc(C2CC2)c1 | O | 214.9 |

## O=C(O)CC(=O)Nc1cccc(CO)c1

| ion formed | atom | proton affinity (kcal/mol) |
| --- | --- | --- |
| O=C(O)CC(=[OH+])Nc1cccc(CO)c1 | O | 218.4 |
| O=C(O)CC(=O)Nc1cccc(C[OH2+])c1 | O | 196.3 |

## O=C(O)CC(=O)Nc1cccc(F)c1

| ion formed | atom | proton affinity (kcal/mol) |
| --- | --- | --- |
| O=C(O)CC(=[OH+])Nc1cccc(F)c1 | O | 211.0 |

## O=C(O)CC(=O)Nc1cccc(S)c1

| ion formed | atom | proton affinity (kcal/mol) |
| --- | --- | --- |
| O=C(O)CC(=[OH+])Nc1cccc(S)c1 | O | 213.0 |
| O=C(O)CC(=O)Nc1cccc([SH2+])c1 | S | 194.6 |

## O=CCC(=O)Nc1cccc(-c2ccccc2)c1

| ion formed | atom | proton affinity (kcal/mol) |
| --- | --- | --- |
| O=CCC(=[OH+])Nc1cccc(-c2ccccc2)c1 | O | 213.8 |

## O=CCC(=O)Nc1cccc(C(=O)O)c1

| ion formed | atom | proton affinity (kcal/mol) |
| --- | --- | --- |
| O=CCC(=[OH+])Nc1cccc(C(=O)O)c1 | O | 210.2 |
| O=CCC(=O)Nc1cccc(C(O)=[OH+])c1 | O | 203.6 |
| O=CCC(=O)Nc1cccc(C(=O)[OH2+])c1 | O | 185.4 |

## O=CCC(=O)Nc1cccc(C2CC2)c1

| ion formed | atom | proton affinity (kcal/mol) |
| --- | --- | --- |
| O=CCC(=[OH+])Nc1cccc(C2CC2)c1 | O | 214.4 |